# Effects of one substituent, computed (gas phase, 298.15 K, ±0.6 kcal/mol)

## Addition of methanol to the carbonyl group with CO

substituent,molecule,product,reaction enthalpy (kcal/mol)
methyl,CC(O)CC(=O)CN(C)C,COC(O)(CC(C)O)CN(C)C,-6.8
hydroxy,CN(C)CC(=O)CC(O)O,COC(O)(CC(O)O)CN(C)C,-10.5
H,CN(C)CC(=O)CCO,COC(O)(CCO)CN(C)C,-8.1
aminomethyl,CN(C)CC(=O)CC(O)CN,COC(O)(CC(O)CN)CN(C)C,-8.6
methylthio,CSC(O)CC(=O)CN(C)C,COC(O)(CC(O)SC)CN(C)C,-8.2

## Hydration of the carbonyl group with O

substituent,molecule,product,reaction enthalpy (kcal/mol)
H,CC(=O)c1cccc(C2CC2)c1,CC(O)(O)c1cccc(C2CC2)c1,-2.8
cyano,N#CCC(=O)c1cccc(C2CC2)c1,N#CCC(O)(O)c1cccc(C2CC2)c1,-5.8
fluoro,O=C(CF)c1cccc(C2CC2)c1,OC(O)(CF)c1cccc(C2CC2)c1,-7.1
methoxycarbonyl,COC(=O)CC(=O)c1cccc(C2CC2)c1,COC(=O)CC(O)(O)c1cccc(C2CC2)c1,-7.3
hydroxymethyl,O=C(CCO)c1cccc(C2CC2)c1,OCCC(O)(O)c1cccc(C2CC2)c1,-3.5